# Vibrations (calculated, gas phase, harmonic)

## O=C(Cl)[C@H](N/C=N/[C@H]1CCCCNC1)c1ncsn1, C11H16ClN5OS

Harmonic vibrations (cm^-1): 18, 30, 34, 43, 60, 85, 93, 103, 140, 162, 188, 218, 240, 262, 314, 327, 354, 376, 409, 436, 456, 476, 482, 489, 508, 533, 555, 604, 626, 652, 706, 746, 746, 779, 820, 852, 857, 880, 882, 891, 905, 924, 982, 988, 997, 1040, 1044, 1052, 1073, 1106, 1128, 1150, 1163, 1199, 1210, 1218, 1249, 1257, 1270, 1276, 1304, 1317, 1325, 1337, 1352, 1366, 1378, 1383, 1390, 1398, 1412, 1422, 1435, 1481, 1487, 1493, 1499, 1505, 1508, 1513, 1531, 1724, 1858, 2952, 2963, 2968, 3029, 3030, 3041, 3066, 3069, 3073, 3075, 3079, 3088, 3088, 3235, 3562, 3616
Zero-point energy: 175.9 kcal/mol
Entropy at 298.15 K (vibrations below 60 cm^-1 counted as 60): 584.1 J/(mol K)
Rotational constants (GHz): 0.860, 0.130, 0.126

## O=C(Cl)[C@]1(F)OCCC[C@H]1C[C@@H]1C[C@@H]2CC[C@@H](C(F)F)[C@H]21, C15H20ClF3O2

Harmonic vibrations (cm^-1): 17, 36, 38, 50, 68, 84, 112, 112, 124, 160, 174, 216, 224, 234, 261, 264, 322, 344, 349, 383, 402, 406, 419, 452, 463, 496, 525, 542, 566, 596, 601, 643, 686, 702, 734, 789, 813, 839, 862, 880, 894, 903, 913, 931, 945, 952, 986, 994, 1020, 1025, 1045, 1069, 1072, 1077, 1090, 1108, 1117, 1130, 1132, 1138, 1169, 1183, 1198, 1203, 1208, 1227, 1228, 1234, 1243, 1258, 1269, 1280, 1281, 1296, 1312, 1314, 1322, 1328, 1336, 1349, 1380, 1384, 1385, 1393, 1405, 1409, 1419, 1433, 1460, 1486, 1490, 1494, 1496, 1498, 1512, 1519, 1833, 2992, 3007, 3031, 3034, 3046, 3048, 3049, 3056, 3058, 3062, 3063, 3070, 3080, 3092, 3097, 3109, 3121, 3123, 3132, 3136
Zero-point energy: 211.8 kcal/mol
Entropy at 298.15 K (vibrations below 60 cm^-1 counted as 60): 603.9 J/(mol K)
Rotational constants (GHz): 0.504, 0.157, 0.140

## O=C(Cl)c1csnc1C(=O)CNO, C6H5ClN2O3S

Harmonic vibrations (cm^-1): 32, 58, 86, 114, 119, 143, 154, 193, 233, 312, 360, 424, 436, 449, 481, 504, 528, 588, 632, 695, 722, 782, 827, 837, 852, 883, 887, 941, 1051, 1076, 1102, 1167, 1222, 1280, 1331, 1396, 1417, 1454, 1457, 1521, 1535, 1782, 1801, 3044, 3111, 3253, 3527, 3782
Zero-point energy: 72.3 kcal/mol
Entropy at 298.15 K (vibrations below 60 cm^-1 counted as 60): 470.9 J/(mol K)
Rotational constants (GHz): 0.726, 0.562, 0.372

## O=C(Cl)c1nnc(B(O)O)c2c1[C@H](OC(F)(F)F)CC2, C9H7BClF3N2O4

Harmonic vibrations (cm^-1): 18, 24, 40, 53, 66, 83, 110, 129, 133, 165, 190, 229, 256, 280, 293, 336, 352, 409, 439, 470, 473, 511, 525, 547, 581, 597, 608, 627, 637, 664, 670, 683, 705, 732, 742, 819, 835, 867, 892, 934, 963, 1002, 1026, 1057, 1065, 1069, 1081, 1144, 1183, 1188, 1196, 1215, 1239, 1267, 1296, 1308, 1324, 1345, 1356, 1399, 1410, 1451, 1478, 1482, 1494, 1601, 1610, 1795, 3063, 3069, 3135, 3146, 3156, 3762, 3847
Zero-point energy: 110.0 kcal/mol
Entropy at 298.15 K (vibrations below 60 cm^-1 counted as 60): 573.8 J/(mol K)
Rotational constants (GHz): 0.382, 0.232, 0.156

## O=C(Cl)n1cc(/C=N/O)c(CCl)c1CO, C8H8Cl2N2O3

Harmonic vibrations (cm^-1): 40, 44, 62, 63, 102, 112, 150, 160, 190, 210, 266, 309, 324, 353, 362, 396, 412, 445, 476, 494, 534, 582, 630, 666, 686, 732, 751, 782, 797, 831, 872, 926, 957, 1002, 1028, 1071, 1144, 1204, 1234, 1240, 1251, 1287, 1304, 1349, 1379, 1394, 1421, 1447, 1461, 1486, 1510, 1589, 1644, 1691, 1801, 3053, 3116, 3125, 3125, 3186, 3297, 3813, 3839
Zero-point energy: 101.8 kcal/mol
Entropy at 298.15 K (vibrations below 60 cm^-1 counted as 60): 521.0 J/(mol K)
Rotational constants (GHz): 0.638, 0.305, 0.224

## O=C(Cl)n1cc(/C=N\O)c(CCl)c1CO, C8H8Cl2N2O3

Harmonic vibrations (cm^-1): 39, 47, 56, 61, 103, 116, 142, 155, 214, 235, 247, 293, 321, 367, 371, 439, 451, 480, 512, 551, 570, 585, 652, 668, 690, 726, 750, 799, 809, 868, 903, 908, 926, 953, 1014, 1071, 1137, 1185, 1218, 1233, 1252, 1292, 1334, 1353, 1377, 1389, 1404, 1422, 1448, 1491, 1514, 1576, 1658, 1692, 1798, 3053, 3103, 3121, 3167, 3189, 3344, 3810, 3838
Zero-point energy: 102.2 kcal/mol
Entropy at 298.15 K (vibrations below 60 cm^-1 counted as 60): 517.3 J/(mol K)
Rotational constants (GHz): 0.533, 0.373, 0.235